Geometry, computed (isolated molecules, Å, at the energy minimum):

21
C8H12O
H 2.430 -1.303 2.580
H 0.797 2.475 0.446
H -0.228 -2.250 -0.006
H -0.745 2.362 1.321
H -0.829 -3.001 -1.574
C 1.397 -0.078 1.206
H 0.954 0.523 -1.414
H -0.731 -0.105 1.047
C -0.021 0.372 -0.944
C 0.127 0.400 0.600
C -0.141 1.925 0.529
H 0.588 -1.453 2.581
H -0.612 2.454 -1.626
H 2.309 0.367 0.818
H -0.814 -0.745 -2.661
C -0.725 -2.116 -0.959
H -1.859 1.522 -0.763
C -0.705 -0.794 -1.582
O -1.881 -1.271 -0.919
C -0.790 1.710 -0.853
C 1.479 -0.993 2.172
SMILES: C=C[C@H]1CC[C@@H]1[C@H]1CO1

21
C8H12O
C -1.482 -0.862 0.247
C 0.989 1.595 0.178
H 1.120 -0.487 0.808
H -0.861 0.447 -1.308
H -0.655 1.366 1.601
C -0.618 0.246 -0.261
H 1.693 1.932 0.935
C 1.688 -0.485 -1.247
H 1.580 0.035 -2.195
C -0.511 1.560 0.539
H 3.001 -1.930 -2.047
H -2.913 0.417 1.320
O -1.448 -1.083 1.661
H 2.599 -2.101 -0.251
H 1.162 2.148 -0.746
H -1.133 2.396 0.229
C 2.471 -1.562 -1.180
H -3.481 -1.314 1.077
C 0.920 0.075 -0.106
H -1.458 -1.782 -0.329
C -2.662 -0.607 1.071
SMILES: C=C[C@H]1CC[C@@H]1[C@@H]1CO1

20
C8H11N
H -1.315 2.021 -0.141
H -0.367 2.427 -1.566
H 0.581 -0.036 1.137
C -1.172 -1.217 0.877
N 1.519 2.882 0.909
C 1.050 -1.367 -0.517
C -0.108 0.392 -0.876
C -1.578 -1.133 2.145
H -1.013 -0.569 2.875
H -0.904 0.019 -1.523
C 0.045 -0.557 0.339
C 0.685 2.459 0.229
H 1.389 -0.231 -2.457
C -0.349 1.875 -0.626
H -2.477 -1.627 2.484
C 1.259 -0.107 -1.384
H 1.911 -1.793 -0.008
H 2.067 0.508 -0.989
H -1.758 -1.794 0.167
H 0.535 -2.150 -1.074
SMILES: C=C[C@H]1CC[C@@H]1CC#N

19
C7H11F
H 0.406 -2.213 -0.707
H 0.969 1.311 2.520
C -0.145 -0.097 -0.543
C 1.464 -1.129 -2.150
H -1.614 1.611 0.884
F 0.856 2.359 0.814
C -1.492 0.539 1.025
C 0.001 0.152 0.982
H -1.941 -1.269 -0.125
H 2.044 0.789 1.200
C 0.596 -1.235 -1.143
C -1.670 -0.227 -0.303
H 0.167 -0.798 1.497
H 0.072 0.829 -1.078
H -2.332 0.192 -1.056
C 1.038 1.133 1.446
H 1.982 -1.992 -2.543
H -2.074 0.216 1.885
H 1.673 -0.170 -2.605
SMILES: C=C[C@H]1CC[C@@H]1CF